Bond strengths, computed (isolated molecules, 298.15 K, ±0.5 kcal/mol)

NC(S)C(=O)NCF:

bond: radicals formed; bond dissociation enthalpy (kcal/mol)
N-H: NC(S)C(=O)[N]CF + [H] (hydrogen atom); 111.7
C-F: [CH2]NC(=O)C(N)S + [F] (fluorine atom); 108.4
C-N: [NH]C(=O)C(N)S + [CH2]F; 103.4
N-H: [NH]C(S)C(=O)NCF + [H] (hydrogen atom); 100.4
C-H: NC(S)C(=O)N[CH]F + [H] (hydrogen atom); 98.4
C-N: NC(S)[C]=O + [NH]CF; 98.1
S-H: NC([S])C(=O)NCF + [H] (hydrogen atom); 89.2
C-C: N[CH]S + O=[C]NCF; 79.4
C-H: N[C](S)C(=O)NCF + [H] (hydrogen atom); 78.9
C-N: [NH2] (amino radical) + O=C([CH]S)NCF; 74.8
C-S: N[CH]C(=O)NCF + [SH] (sulfanyl radical); 57.2

NC(S)C(=O)NC[N+](=O)[O-]:

N-H: NC(S)C(=O)[N]C[N+](=O)[O-] + [H] (hydrogen atom); 112.6
N-H: [NH]C(S)C(=O)NC[N+](=O)[O-] + [H] (hydrogen atom); 102.5
C-N: [NH]C(=O)C(N)S + [CH2][N+](=O)[O-]; 99.5
C-N: NC(S)[C]=O + [NH]C[N+](=O)[O-]; 98.6
C-H: NC(S)C(=O)N[CH][N+](=O)[O-] + [H] (hydrogen atom); 88.7
S-H: NC([S])C(=O)NC[N+](=O)[O-] + [H] (hydrogen atom); 88.6
C-H: N[C](S)C(=O)NC[N+](=O)[O-] + [H] (hydrogen atom); 81.7
C-C: N[CH]S + O=[C]NC[N+](=O)[O-]; 81.6
C-N: [NH2] (amino radical) + O=C([CH]S)NC[N+](=O)[O-]; 73.6
C-S: N[CH]C(=O)NC[N+](=O)[O-] + [SH] (sulfanyl radical); 56.7
C-N: [CH2]NC(=O)C(N)S + O=[N+][O-]; 54.6

NC(S)C(=O)NCc1cccs1:

C-H: NC(S)C(=O)NCc1cc[c]s1 + [H] (hydrogen atom); 117.4
C-H: NC(S)C(=O)NCc1c[c]cs1 + [H] (hydrogen atom); 115.4
C-H: NC(S)C(=O)NCc1[c]ccs1 + [H] (hydrogen atom); 115.3
N-H: NC(S)C(=O)[N]Cc1cccs1 + [H] (hydrogen atom); 109.6
N-H: [NH]C(S)C(=O)NCc1cccs1 + [H] (hydrogen atom); 102.0
C-C: [CH2]NC(=O)C(N)S + [c]1cccs1; 100.6
C-N: NC(S)[C]=O + [NH]Cc1cccs1; 100.5
S-H: NC([S])C(=O)NCc1cccs1 + [H] (hydrogen atom); 89.2
C-N: [NH]C(=O)C(N)S + [CH2]c1cccs1; 83.7
C-H: NC(S)C(=O)N[CH]c1cccs1 + [H] (hydrogen atom); 81.1
C-H: N[C](S)C(=O)NCc1cccs1 + [H] (hydrogen atom); 80.2
C-C: N[CH]S + O=[C]NCc1cccs1; 79.6
C-N: [NH2] (amino radical) + O=C([CH]S)NCc1cccs1; 73.9
C-S: N[CH]C(=O)NCc1cccs1 + [SH] (sulfanyl radical); 62.7

NCC(=O)NCB(O)O:

B-O: NCC(=O)NC[B]O + [OH] (hydroxyl radical); 152.8
O-H: NCC(=O)NCB([O])O + [H] (hydrogen atom); 117.9
N-H: NCC(=O)[N]CB(O)O + [H] (hydrogen atom); 106.7
N-H: [NH]CC(=O)NCB(O)O + [H] (hydrogen atom); 100.0
C-B: [CH2]NC(=O)CN + O[B]O; 99.7
C-N: NC[C]=O + [NH]CB(O)O; 99.6
C-N: [NH]C(=O)CN + [CH2]B(O)O; 96.2
C-H: NCC(=O)N[CH]B(O)O + [H] (hydrogen atom); 85.9
C-C: [CH2]N + O=[C]NCB(O)O; 85.2
C-N: [NH2] (amino radical) + [CH2]C(=O)NCB(O)O; 84.7
C-H: N[CH]C(=O)NCB(O)O + [H] (hydrogen atom); 83.1

NCC(=O)NCBr:

N-H: NCC(=O)[N]CBr + [H] (hydrogen atom); 110.1
N-H: [NH]CC(=O)NCBr + [H] (hydrogen atom); 100.2
C-N: NC[C]=O + [NH]CBr; 97.8
C-N: [NH]C(=O)CN + [CH2]Br; 97.8
C-H: NCC(=O)N[CH]Br + [H] (hydrogen atom); 95.6
C-H: N[CH]C(=O)NCBr + [H] (hydrogen atom); 86.9
C-C: [CH2]N + O=[C]NCBr; 84.5
C-N: [NH2] (amino radical) + [CH2]C(=O)NCBr; 84.4
C-Br: [CH2]NC(=O)CN + [Br] (bromine atom); 64.3

NCC(=O)NCC1CC1:

N-H: NCC(=O)[N]CC1CC1 + [H] (hydrogen atom); 109.0
C-H: NCC(=O)NCC1[CH]C1 + [H] (hydrogen atom); 108.9
C-H: NCC(=O)NC[C]1CC1 + [H] (hydrogen atom); 106.7
N-H: [NH]CC(=O)NCC1CC1 + [H] (hydrogen atom); 99.6
C-N: NC[C]=O + [NH]CC1CC1; 97.7
C-N: [NH]C(=O)CN + [CH2]C1CC1; 95.0
C-C: [CH2]NC(=O)CN + [CH]1CC1; 92.0
C-H: NCC(=O)N[CH]C1CC1 + [H] (hydrogen atom); 91.8
C-N: [NH2] (amino radical) + [CH2]C(=O)NCC1CC1; 84.4
C-H: N[CH]C(=O)NCC1CC1 + [H] (hydrogen atom); 83.3
C-C: [CH2]N + O=[C]NCC1CC1; 82.3

NCC(=O)NCC1CCC1:

N-H: NCC(=O)[N]CC1CCC1 + [H] (hydrogen atom); 108.4
C-H: NCC(=O)NCC1[CH]CC1 + [H] (hydrogen atom); 100.2
C-H: NCC(=O)NCC1C[CH]C1 + [H] (hydrogen atom); 99.8
N-H: [NH]CC(=O)NCC1CCC1 + [H] (hydrogen atom); 99.6
C-H: NCC(=O)NC[C]1CCC1 + [H] (hydrogen atom); 99.0
C-N: NC[C]=O + [NH]CC1CCC1; 97.6
C-N: [NH]C(=O)CN + [CH2]C1CCC1; 96.8
C-H: NCC(=O)N[CH]C1CCC1 + [H] (hydrogen atom); 92.1
C-H: N[CH]C(=O)NCC1CCC1 + [H] (hydrogen atom); 87.9
C-N: [NH2] (amino radical) + [CH2]C(=O)NCC1CCC1; 84.2
C-C: [CH2]NC(=O)CN + [CH]1CCC1; 83.8
C-C: [CH2]N + O=[C]NCC1CCC1; 82.3

NCC(=O)NCCCO:

N-H: NCC(=O)[N]CCCO + [H] (hydrogen atom); 110.3
O-H: NCC(=O)NCCC[O] + [H] (hydrogen atom); 108.0
C-N: [NH]C(=O)CN + [CH2]CCO; 102.7
C-H: NCC(=O)NC[CH]CO + [H] (hydrogen atom); 100.8
C-N: NC[C]=O + [NH]CCCO; 100.6
N-H: [NH]CC(=O)NCCCO + [H] (hydrogen atom); 99.8
C-O: [CH2]CCNC(=O)CN + [OH] (hydroxyl radical); 99.0
C-H: NCC(=O)N[CH]CCO + [H] (hydrogen atom); 96.9
C-H: NCC(=O)NCC[CH]O + [H] (hydrogen atom); 95.2
C-C: [CH2]CNC(=O)CN + [CH2]O; 92.1
C-C: [CH2]NC(=O)CN + [CH2]CO; 87.8
C-H: N[CH]C(=O)NCCCO + [H] (hydrogen atom); 87.6
C-N: [NH2] (amino radical) + [CH2]C(=O)NCCCO; 84.6
C-C: [CH2]N + O=[C]NCCCO; 84.5